Conformers, calculated (isolated molecules, atoms numbered as in the SMILES, hydrogens last, ±0.4 kJ/mol)

O=COCC[SiH3]:

| conformer | shape | relative energy (kJ/mol) |
| --- | --- | --- |
| 1 | O1-C2-O3-C4 0°; C2-O3-C4-C5 81°; O3-C4-C5-Si6 178° | 0.00 |
| 2 | O1-C2-O3-C4 0°; C2-O3-C4-C5 -180°; O3-C4-C5-Si6 -180° | 0.95 |
| 3 | O1-C2-O3-C4 1°; C2-O3-C4-C5 78°; O3-C4-C5-Si6 49° | 1.77 |
| 4 | O1-C2-O3-C4 0°; C2-O3-C4-C5 -180°; O3-C4-C5-Si6 -54° | 2.46 |
| 5 | O1-C2-O3-C4 175°; C2-O3-C4-C5 -90°; O3-C4-C5-Si6 -176° | 20.84 |

O=COCCc1ccc(C(F)(F)F)cc1:

| conformer | shape | relative energy (kJ/mol) |
| --- | --- | --- |
| 1 | O1-C2-O3-C4 0°; C2-O3-C4-C5 81°; O3-C4-C5-C6 179°; C4-C5-C6-C7 84°; C8-C9-C10-F11 31° | 0.00 |
| 2 | O1-C2-O3-C4 -1°; C2-O3-C4-C5 -177°; O3-C4-C5-C6 65°; C4-C5-C6-C7 81°; C8-C9-C10-F11 92° | 1.89 |
| 3 | O1-C2-O3-C4 1°; C2-O3-C4-C5 176°; O3-C4-C5-C6 -65°; C4-C5-C6-C7 97°; C8-C9-C10-F11 100° | 1.91 |
| 4 | O1-C2-O3-C4 0°; C2-O3-C4-C5 180°; O3-C4-C5-C6 180°; C4-C5-C6-C7 89°; C8-C9-C10-F11 -30° | 2.33 |

O=COCCc1ccc(Cl)cc1:

| conformer | shape | relative energy (kJ/mol) |
| --- | --- | --- |
| 1 | O1-C2-O3-C4 0°; C2-O3-C4-C5 81°; O3-C4-C5-C6 179°; C4-C5-C6-C7 -93° | 0.00 |
| 2 | O1-C2-O3-C4 0°; C2-O3-C4-C5 177°; O3-C4-C5-C6 -66°; C4-C5-C6-C7 90° | 2.15 |
| 3 | O1-C2-O3-C4 0°; C2-O3-C4-C5 -180°; O3-C4-C5-C6 180°; C4-C5-C6-C7 -89° | 2.20 |
| 4 | O1-C2-O3-C4 0°; C2-O3-C4-C5 79°; O3-C4-C5-C6 57°; C4-C5-C6-C7 82° | 2.38 |
| 5 | O1-C2-O3-C4 2°; C2-O3-C4-C5 132°; O3-C4-C5-C6 -64°; C4-C5-C6-C7 -76° | 4.32 |